Conformers of C=C[C@@]1([C@@H](O)c2nc3c(B(O)O)cccc3o2)CCC[C@H]1C(C)=O (calculated, isolated molecules, atoms numbered as in the SMILES, hydrogens last, machine-learned potential, ±0.1 kcal/mol):

{"conformer": "1", "shape": "C1-C2-C3-C4 -132°; C2-C3-C4-O5 -47°; C3-C4-O5-H29 -39°; C3-C4-C6-N7 101°; C8-C9-B10-O11 0°; hydrogen bond O5-H···O24 1.76 Å; hydrogen bond O11-H···N7 2.02 Å", "relative_energy_kcal_per_mol": 0.00}
{"conformer": "2", "shape": "C1-C2-C3-C4 -113°; C2-C3-C4-O5 -67°; C3-C4-O5-H29 76°; C3-C4-C6-N7 78°; C8-C9-B10-O11 0°; hydrogen bond O11-H···N7 2.01 Å", "relative_energy_kcal_per_mol": 4.12}
{"conformer": "3", "shape": "C1-C2-C3-C4 23°; C2-C3-C4-O5 64°; C3-C4-O5-H29 -57°; C3-C4-C6-N7 -16°; C8-C9-B10-O11 179°; hydrogen bond O12-H···N7 1.98 Å", "relative_energy_kcal_per_mol": 6.60}
{"conformer": "4", "shape": "C1-C2-C3-C4 89°; C2-C3-C4-O5 175°; C3-C4-O5-H29 -175°; C3-C4-C6-N7 -71°; C8-C9-B10-O11 179°; hydrogen bond O12-H···N7 2.00 Å", "relative_energy_kcal_per_mol": 8.11}
{"conformer": "5", "shape": "C1-C2-C3-C4 17°; C2-C3-C4-O5 -71°; C3-C4-O5-H29 164°; C3-C4-C6-N7 61°; C8-C9-B10-O11 -4°", "relative_energy_kcal_per_mol": 12.81}